**Conformers, computed (isolated molecules, atoms numbered as in the SMILES, hydrogens last, ±0.1 kcal/mol)**

C#C[C@H]1CCCC[C@@H](S(=O)(=O)c2ccncn2)C1:

conformer	shape	ΔE (kcal/mol)
1	C7-C8-S9-O10 75°; C8-S9-C12-C13 -141°	0.00
2	C7-C8-S9-O10 -172°; C8-S9-C12-C13 136°	0.69
3	C7-C8-S9-O10 50°; C8-S9-C12-C13 136°	0.81
4	C7-C8-S9-O10 77°; C8-S9-C12-C13 -136°	0.84
5	C7-C8-S9-O10 -58°; C8-S9-C12-C13 -135°	1.15

FC[SiH2]Cc1ccccc1:

conformer	shape	ΔE (kcal/mol)
1	F1-C2-Si3-C4 55°; C2-Si3-C4-C5 57°; Si3-C4-C5-C6 -91°	0.00
2	F1-C2-Si3-C4 -57°; C2-Si3-C4-C5 180°; Si3-C4-C5-C6 -88°	1.12
3	F1-C2-Si3-C4 -175°; C2-Si3-C4-C5 -54°; Si3-C4-C5-C6 -80°	1.22
4	F1-C2-Si3-C4 -180°; C2-Si3-C4-C5 -180°; Si3-C4-C5-C6 -89°	1.86
5	F1-C2-Si3-C4 -61°; C2-Si3-C4-C5 78°; Si3-C4-C5-C6 -87°	2.18

OCCC1CC1 ((2-hydroxyethyl)cyclopropane):

conformer	shape	ΔE (kcal/mol)
1	H7-O1-C2-C3 -51°; O1-C2-C3-C4 64°; C2-C3-C4-C5 -157°	0.00
2	H7-O1-C2-C3 -177°; O1-C2-C3-C4 64°; C2-C3-C4-C5 85°	0.60
3	H7-O1-C2-C3 180°; O1-C2-C3-C4 180°; C2-C3-C4-C5 83°	0.77
4	H7-O1-C2-C3 177°; O1-C2-C3-C4 -68°; C2-C3-C4-C5 85°	1.40
5	H7-O1-C2-C3 -60°; O1-C2-C3-C4 -62°; C2-C3-C4-C5 159°	1.77

COC(=O)[C@@H]1CC[C@@H](CN)CC1:

conformer	shape	ΔE (kcal/mol)
1	C1-O2-C3-O4 1°; O2-C3-C5-C6 -162°; C7-C8-C9-N10 -174°; C8-C9-N10-H24 69°; C3 on C5 equatorial; C9 on C8 equatorial	0.00
2	C1-O2-C3-O4 1°; O2-C3-C5-C6 -159°; C7-C8-C9-N10 -62°; C8-C9-N10-H24 174°; C3 on C5 equatorial; C9 on C8 equatorial	0.12
3	C1-O2-C3-O4 -1°; O2-C3-C5-C6 -72°; C7-C8-C9-N10 -174°; C8-C9-N10-H24 56°; C3 on C5 equatorial; C9 on C8 equatorial	0.14
4	C1-O2-C3-O4 0°; O2-C3-C5-C6 -69°; C7-C8-C9-N10 -62°; C8-C9-N10-H24 -56°; C3 on C5 equatorial; C9 on C8 equatorial	0.19
5	C1-O2-C3-O4 -1°; O2-C3-C5-C6 -75°; C7-C8-C9-N10 63°; C8-C9-N10-H24 59°; C3 on C5 equatorial; C9 on C8 equatorial	0.71

C/C=C/N(C)CCCO:

conformer	shape	ΔE (kcal/mol)
1	C2-C3-N4-C5 8°; C3-N4-C6-C7 154°; N4-C6-C7-C8 -60°; C6-C7-C8-O9 69°; C7-C8-O9-H24 -50°	0.00
2	C2-C3-N4-C5 137°; C3-N4-C6-C7 -166°; N4-C6-C7-C8 62°; C6-C7-C8-O9 -68°; C7-C8-O9-H24 52°	0.69
3	C2-C3-N4-C5 -7°; C3-N4-C6-C7 -69°; N4-C6-C7-C8 -61°; C6-C7-C8-O9 69°; C7-C8-O9-H24 -49°	0.79
4	C2-C3-N4-C5 139°; C3-N4-C6-C7 -81°; N4-C6-C7-C8 -63°; C6-C7-C8-O9 69°; C7-C8-O9-H24 -40°	1.16
5	C2-C3-N4-C5 -148°; C3-N4-C6-C7 83°; N4-C6-C7-C8 62°; C6-C7-C8-O9 61°; C7-C8-O9-H24 -180°	2.53

C/C=C\N(C)CCCO:

conformer	shape	ΔE (kcal/mol)
1	C2-C3-N4-C5 -72°; C3-N4-C6-C7 -162°; N4-C6-C7-C8 60°; C6-C7-C8-O9 -67°; C7-C8-O9-H24 48°	0.00
2	C2-C3-N4-C5 -13°; C3-N4-C6-C7 -150°; N4-C6-C7-C8 59°; C6-C7-C8-O9 -71°; C7-C8-O9-H24 52°	1.67
3	C2-C3-N4-C5 138°; C3-N4-C6-C7 -76°; N4-C6-C7-C8 -68°; C6-C7-C8-O9 67°; C7-C8-O9-H24 -36°	2.84
4	C2-C3-N4-C5 -9°; C3-N4-C6-C7 -67°; N4-C6-C7-C8 -56°; C6-C7-C8-O9 -58°; C7-C8-O9-H24 -178°	3.56
5	C2-C3-N4-C5 -159°; C3-N4-C6-C7 88°; N4-C6-C7-C8 61°; C6-C7-C8-O9 60°; C7-C8-O9-H24 180°	3.99